# Acidities, computed (isolated molecules, 298.15 K, machine-learned potential, ±0.5 kcal/mol)

## C#CCC=CC=CC=C

ion formed	atom	deprotonation enthalpy (kcal/mol)
[C-]#CCC=CC=CC=C	C	376.0

## CCC(C)CCC=O

ion formed	atom	deprotonation enthalpy (kcal/mol)
CCC(C)C[CH-]C=O	C	361.7

## CCCC(=O)C(C)C

ion formed	atom	deprotonation enthalpy (kcal/mol)
CC[CH-]C(=O)C(C)C	C	364.8
CCCC(=O)[C-](C)C	C	368.7

## NC(=O)c1cc[nH]c1

ion formed	atom	deprotonation enthalpy (kcal/mol)
NC(=O)c1cc[n-]c1	N	346.2
[NH-]C(=O)c1cc[nH]c1	N	362.3